## Reaction enthalpies from bond strengths (calculated, isolated molecules, 298.15 K, bond dissociation enthalpies in kJ/mol, from a machine-learned potential, ±2 kJ/mol)

CC(C)(C)C=C(C(F)F)C1CC1 + S → CC(C)(C)S + C=C(C(F)F)C1CC1
Broken: C-C in CC(C)(C)C=C(C(F)F)C1CC1 400.4, S-H in S 380.5
Formed: C-S in CC(C)(C)S 305.4, C-H in C=C(C(F)F)C1CC1 471.1
ΔH = 780.9 - 776.5 = 4.4 kJ/mol

O=C(Cc1cccs1)OP(=O)(O)O + OO → O=P(O)(O)O + O=C(Cc1cccs1)OO
Broken: P-O in O=C(Cc1cccs1)OP(=O)(O)O 460.5, O-O in OO 209.5
Formed: P-O in O=P(O)(O)O 516.0, O-O in O=C(Cc1cccs1)OO 190.4
ΔH = 670.0 - 706.4 = -36.4 kJ/mol